Bond strengths, computed (isolated molecules, 298.15 K, ±0.6 kcal/mol)

**CCc1ccc2cccc(C(C)C)c2c1**

| bond | radicals formed | bond dissociation enthalpy (kcal/mol) |
| --- | --- | --- |
| C-C | C[CH]c1cccc2ccc(CC)cc12 + [CH3] | 75.0 |
| C-C | [CH3] + [CH2]c1ccc2cccc(C(C)C)c2c1 | 76.6 |
| C-H | C[CH]c1ccc2cccc(C(C)C)c2c1 + [H] | 86.2 |
| C-H | CCc1ccc2cccc([C](C)C)c2c1 + [H] | 89.1 |
| C-C | CCc1ccc2ccc[c]c2c1 + C[CH]C | 99.7 |
| C-H | [CH2]C(C)c1cccc2ccc(CC)cc12 + [H] | 101.4 |
| C-H | [CH2]Cc1ccc2cccc(C(C)C)c2c1 + [H] | 101.5 |
| C-C | [CH2]C + CC(C)c1cccc2cc[c]cc12 | 102.4 |
| C-H | CCc1[c]c2c(C(C)C)cccc2cc1 + [H] | 111.2 |
| C-H | CCc1ccc2cc[c]c(C(C)C)c2c1 + [H] | 111.4 |
| C-H | CCc1[c]cc2cccc(C(C)C)c2c1 + [H] | 112.5 |
| C-H | CCc1ccc2c[c]cc(C(C)C)c2c1 + [H] | 112.5 |
| C-H | CCc1c[c]c2cccc(C(C)C)c2c1 + [H] | 112.7 |
| C-H | CCc1ccc2[c]ccc(C(C)C)c2c1 + [H] | 113.2 |

**CCc1ccc2cccc(C(F)(F)F)c2c1**

| bond | radicals formed | bond dissociation enthalpy (kcal/mol) |
| --- | --- | --- |
| C-C | [CH3] + [CH2]c1ccc2cccc(C(F)(F)F)c2c1 | 76.9 |
| C-H | C[CH]c1ccc2cccc(C(F)(F)F)c2c1 + [H] | 86.3 |
| C-H | [CH2]Cc1ccc2cccc(C(F)(F)F)c2c1 + [H] | 101.7 |
| C-C | [CH2]C + FC(F)(F)c1cccc2cc[c]cc12 | 103.0 |
| C-C | CCc1ccc2ccc[c]c2c1 + F[C](F)F | 110.0 |
| C-H | CCc1[c]cc2cccc(C(F)(F)F)c2c1 + [H] | 112.8 |
| C-H | CCc1[c]c2c(C(F)(F)F)cccc2cc1 + [H] | 112.9 |
| C-H | CCc1c[c]c2cccc(C(F)(F)F)c2c1 + [H] | 113.1 |
| C-H | CCc1ccc2[c]ccc(C(F)(F)F)c2c1 + [H] | 113.2 |
| C-H | CCc1ccc2c[c]cc(C(F)(F)F)c2c1 + [H] | 113.5 |
| C-H | CCc1ccc2cc[c]c(C(F)(F)F)c2c1 + [H] | 113.8 |
| C-F | CCc1ccc2cccc([C](F)F)c2c1 + [F] | 118.6 |

**CCc1ccc2cccc(C(N)=O)c2c1**

| bond | radicals formed | bond dissociation enthalpy (kcal/mol) |
| --- | --- | --- |
| C-C | [CH3] + [CH2]c1ccc2cccc(C(N)=O)c2c1 | 76.8 |
| C-H | C[CH]c1ccc2cccc(C(N)=O)c2c1 + [H] | 86.9 |
| C-N | CCc1ccc2cccc([C]=O)c2c1 + [NH2] | 96.4 |
| C-C | CCc1ccc2ccc[c]c2c1 + N[C]=O | 99.3 |
| C-H | [CH2]Cc1ccc2cccc(C(N)=O)c2c1 + [H] | 101.6 |
| C-C | [CH2]C + NC(=O)c1cccc2cc[c]cc12 | 102.7 |
| N-H | CCc1ccc2cccc(C([NH])=O)c2c1 + [H] | 110.5 |
| C-H | CCc1[c]c2c(C(N)=O)cccc2cc1 + [H] | 110.6 |
| C-H | CCc1ccc2cc[c]c(C(N)=O)c2c1 + [H] | 111.3 |
| C-H | CCc1[c]cc2cccc(C(N)=O)c2c1 + [H] | 112.5 |
| C-H | CCc1c[c]c2cccc(C(N)=O)c2c1 + [H] | 112.9 |
| C-H | CCc1ccc2[c]ccc(C(N)=O)c2c1 + [H] | 113.0 |
| C-H | CCc1ccc2c[c]cc(C(N)=O)c2c1 + [H] | 113.0 |

**CCc1ccc2cccc(C3CC3)c2c1**

| bond | radicals formed | bond dissociation enthalpy (kcal/mol) |
| --- | --- | --- |
| C-C | [CH3] + [CH2]c1ccc2cccc(C3CC3)c2c1 | 76.5 |
| C-H | C[CH]c1ccc2cccc(C3CC3)c2c1 + [H] | 86.8 |
| C-H | CCc1ccc2cccc([C]3CC3)c2c1 + [H] | 95.3 |
| C-H | [CH2]Cc1ccc2cccc(C3CC3)c2c1 + [H] | 101.5 |
| C-C | [CH2]C + [c]1ccc2cccc(C3CC3)c2c1 | 102.4 |
| C-H | CCc1ccc2cccc(C3[CH]C3)c2c1 + [H] | 108.7 |
| C-C | CCc1ccc2ccc[c]c2c1 + [CH]1CC1 | 112.3 |
| C-H | CCc1ccc2cc[c]c(C3CC3)c2c1 + [H] | 112.5 |
| C-H | CCc1[c]cc2cccc(C3CC3)c2c1 + [H] | 112.5 |
| C-H | CCc1[c]c2c(C3CC3)cccc2cc1 + [H] | 112.5 |
| C-H | CCc1ccc2c[c]cc(C3CC3)c2c1 + [H] | 112.6 |
| C-H | CCc1c[c]c2cccc(C3CC3)c2c1 + [H] | 112.8 |
| C-H | CCc1ccc2[c]ccc(C3CC3)c2c1 + [H] | 113.1 |

**CCc1ccc2cccc(CC)c2c1**

| bond | radicals formed | bond dissociation enthalpy (kcal/mol) |
| --- | --- | --- |
| C-C | [CH2]c1cccc2ccc(CC)cc12 + [CH3] | 76.2 |
| C-C | [CH3] + [CH2]c1ccc2cccc(CC)c2c1 | 76.6 |
| C-H | C[CH]c1cccc2ccc(CC)cc12 + [H] | 86.7 |
| C-H | C[CH]c1ccc2cccc(CC)c2c1 + [H] | 86.7 |
| C-H | [CH2]Cc1cccc2ccc(CC)cc12 + [H] | 101.3 |
| C-H | [CH2]Cc1ccc2cccc(CC)c2c1 + [H] | 101.5 |
| C-C | CCc1ccc2ccc[c]c2c1 + [CH2]C | 102.0 |
| C-C | [CH2]C + CCc1cccc2cc[c]cc12 | 102.4 |
| C-H | CCc1[c]c2c(CC)cccc2cc1 + [H] | 111.7 |
| C-H | CCc1ccc2cc[c]c(CC)c2c1 + [H] | 112.3 |
| C-H | CCc1[c]cc2cccc(CC)c2c1 + [H] | 112.5 |
| C-H | CCc1ccc2c[c]cc(CC)c2c1 + [H] | 112.6 |
| C-H | CCc1c[c]c2cccc(CC)c2c1 + [H] | 112.8 |
| C-H | CCc1ccc2[c]ccc(CC)c2c1 + [H] | 113.1 |

**CCc1ccc2cccc(Cl)c2c1**

| bond | radicals formed | bond dissociation enthalpy (kcal/mol) |
| --- | --- | --- |
| C-C | [CH3] + [CH2]c1ccc2cccc(Cl)c2c1 | 76.7 |
| C-H | C[CH]c1ccc2cccc(Cl)c2c1 + [H] | 86.4 |
| C-Cl | CCc1ccc2ccc[c]c2c1 + [Cl] | 97.3 |
| C-H | [CH2]Cc1ccc2cccc(Cl)c2c1 + [H] | 101.6 |
| C-C | [CH2]C + Clc1cccc2cc[c]cc12 | 102.9 |
| C-H | CCc1[c]cc2cccc(Cl)c2c1 + [H] | 112.7 |
| C-H | CCc1c[c]c2cccc(Cl)c2c1 + [H] | 113.1 |
| C-H | CCc1ccc2c[c]cc(Cl)c2c1 + [H] | 113.1 |
| C-H | CCc1[c]c2c(Cl)cccc2cc1 + [H] | 113.5 |
| C-H | CCc1ccc2[c]ccc(Cl)c2c1 + [H] | 113.6 |
| C-H | CCc1ccc2cc[c]c(Cl)c2c1 + [H] | 114.3 |

**CCc1ccc2cccc(F)c2c1**

| bond | radicals formed | bond dissociation enthalpy (kcal/mol) |
| --- | --- | --- |
| C-C | [CH3] + [CH2]c1ccc2cccc(F)c2c1 | 76.8 |
| C-H | C[CH]c1ccc2cccc(F)c2c1 + [H] | 86.3 |
| C-H | [CH2]Cc1ccc2cccc(F)c2c1 + [H] | 101.6 |
| C-C | [CH2]C + Fc1cccc2cc[c]cc12 | 102.9 |
| C-H | CCc1[c]cc2cccc(F)c2c1 + [H] | 112.6 |
| C-H | CCc1ccc2c[c]cc(F)c2c1 + [H] | 113.1 |
| C-H | CCc1c[c]c2cccc(F)c2c1 + [H] | 113.1 |
| C-H | CCc1ccc2[c]ccc(F)c2c1 + [H] | 113.9 |
| C-H | CCc1[c]c2c(F)cccc2cc1 + [H] | 114.1 |
| C-H | CCc1ccc2cc[c]c(F)c2c1 + [H] | 115.4 |
| C-F | CCc1ccc2ccc[c]c2c1 + [F] | 126.7 |

**CCc1ccc2cccc(N(C)C)c2c1**

| bond | radicals formed | bond dissociation enthalpy (kcal/mol) |
| --- | --- | --- |
| C-N | CCc1ccc2cccc([N]C)c2c1 + [CH3] | 65.7 |
| C-C | [CH3] + [CH2]c1ccc2cccc(N(C)C)c2c1 | 76.4 |
| C-H | C[CH]c1ccc2cccc(N(C)C)c2c1 + [H] | 86.7 |
| C-H | [CH2]N(C)c1cccc2ccc(CC)cc12 + [H] | 91.8 |
| C-N | CCc1ccc2ccc[c]c2c1 + C[N]C | 93.7 |
| C-H | [CH2]Cc1ccc2cccc(N(C)C)c2c1 + [H] | 101.5 |
| C-C | [CH2]C + CN(C)c1cccc2cc[c]cc12 | 102.3 |
| C-H | CCc1[c]c2c(N(C)C)cccc2cc1 + [H] | 112.1 |
| C-H | CCc1ccc2cc[c]c(N(C)C)c2c1 + [H] | 112.2 |
| C-H | CCc1ccc2c[c]cc(N(C)C)c2c1 + [H] | 112.2 |
| C-H | CCc1[c]cc2cccc(N(C)C)c2c1 + [H] | 112.4 |
| C-H | CCc1c[c]c2cccc(N(C)C)c2c1 + [H] | 112.8 |
| C-H | CCc1ccc2[c]ccc(N(C)C)c2c1 + [H] | 113.5 |